Geometry, computed (gas phase, Å, at the energy minimum)

28
C10H16OS
H -1.06 1.33 3.10
H 1.93 -0.58 0.37
H 0.57 -1.27 1.24
H 1.26 -2.75 -0.60
C 0.06 0.44 0.01
C -1.40 0.13 -0.24
C 0.87 -0.83 0.29
C -1.69 -1.05 -1.17
H -0.01 -0.07 2.81
H 1.87 3.13 -0.15
H -2.75 -1.30 -1.13
C 0.65 -1.88 -0.80
H -1.91 1.02 -0.62
H 0.18 2.08 -1.41
H 2.83 1.65 -0.01
H -0.99 -3.03 -1.62
H 0.96 -1.48 -1.78
H -0.63 2.23 0.93
C 0.85 1.35 -0.94
C 0.01 1.38 1.20
H -1.12 -2.69 0.10
H 1.38 0.81 -1.73
O 1.34 1.83 1.37
C 1.82 2.06 0.04
C -0.82 -2.27 -0.86
C -0.66 0.66 2.34
H -1.48 -0.71 -2.19
S -2.06 -0.17 1.48

Structure: C1CC[C@]23CCO[C@@H]2CS[C@@H]3C1